## Calculated conformers of C#C[C@@H]1CC[C@H](N)C[C@H]1CO (isolated molecules, atoms numbered as in the SMILES, hydrogens last, machine-learned potential, ±0.1 kcal/mol)

conformer  shape                                                                                                                    ΔE (kcal/mol)
1          C5-C6-N7-H19 -180°; C8-C9-C10-O11 -161°; C9-C10-O11-H26 -55°; C2 on C3 equatorial; N7 on C6 axial; C10 on C9 equatorial  0.00
2          C5-C6-N7-H19 -66°; C8-C9-C10-O11 -159°; C9-C10-O11-H26 -57°; C2 on C3 equatorial; N7 on C6 axial; C10 on C9 equatorial   0.74
3          C5-C6-N7-H19 59°; C8-C9-C10-O11 -161°; C9-C10-O11-H26 -56°; C2 on C3 equatorial; N7 on C6 axial; C10 on C9 equatorial    0.81
4          C5-C6-N7-H19 -179°; C8-C9-C10-O11 -61°; C9-C10-O11-H26 71°; C2 on C3 equatorial; N7 on C6 axial; C10 on C9 equatorial    1.31
5          C5-C6-N7-H19 57°; C8-C9-C10-O11 -64°; C9-C10-O11-H26 66°; C2 on C3 equatorial; N7 on C6 axial; C10 on C9 equatorial      1.92